## Computed enthalpies of isomers (isolated molecules, 298.15 K)

### C9H16FNOS2 (±1 kJ/mol)

isomer,ΔH relative to the lowest isomer listed (kJ/mol)
CN(CO)[C@@H]1CC[C@@H]2CSCS[C@@]21F,0.0
CN(CO)[C@@H]1CC[C@@H]2CSCS[C@]21F,7.7
CN(CO)[C@@H]1CC[C@H]2CSCS[C@]21F,16.7
CN(CO)[C@@H]1CC[C@H]2CSCS[C@@]21F,31.2

### C7H8N8O3 (±3 kJ/mol)

isomer,ΔH relative to the lowest isomer listed (kJ/mol)
CN(O)c1nc(O)n(/C=N/c2n[nH]c(C=O)n2)n1,0.0
COC(=O)ONc1cnnnc1Cn1ncnn1,204.6
CO[C@@H](Cc1cnncn1)n1nnc([N+](=O)[O-])n1,349.2

### C13H25N5OS (±1.3 kJ/mol)

isomer,ΔH relative to the lowest isomer listed (kJ/mol)
C=C[C@@]1(OC)CCC[C@]1(NN)N/C=N/[C@@H]1NCCCS1,0.0
C=C[C@@]1(OC)CCC[C@@]1(NN)N/C=N\[C@H]1NCCCS1,9.7
C=C[C@@]1(OC)CCC[C@@]1(NN)N/C=N/[C@@H]1NCCCS1,13.6
C=C[C@@]1(OC)CCC[C@@]1(NN)N/C=N\[C@@H]1NCCCS1,16.2

### C9H15F (±0.8 kJ/mol)

isomer,ΔH relative to the lowest isomer listed (kJ/mol)
C=CC[C@@H]1CC[C@H](CF)C1,0.0
C=CC[C@@H]1CC[C@@H](CF)C1,0.5

### C15H18N2O3S (±1.3 kJ/mol)

isomer,ΔH relative to the lowest isomer listed (kJ/mol)
O=C(O)c1cccc2c1CC[C@@H]2NC(=O)[C@@H]1NCCCS1,0.0
O=C(O)c1cccc2c1CC[C@@H]2NC(=O)[C@H]1NCCCS1,5.8

### C7H11FS (±0.8 kJ/mol)

isomer,ΔH relative to the lowest isomer listed (kJ/mol)
FC[C@@H]1CCC=C[C@@H]1S,0.0
FC[C@@H]1CCC=C[C@H]1S,0.9